Calculated vibrations of CO[C@@H]([Si](C)(C)N(C(=O)C#N)[C@@H]1CO1)S(N)(=O)=O, C8H15N3O5SSi (isolated molecules, harmonic)

Vibrational wavenumbers, cm⁻¹: 42, 51, 79, 92, 96, 107, 116, 118, 131, 134, 143, 157, 169, 175, 176, 190, 222, 224, 231, 247, 262, 286, 312, 340, 354, 400, 431, 450, 461, 471, 497, 562, 591, 616, 674, 699, 708, 716, 745, 769, 812, 826, 839, 851, 868, 887, 926, 936, 972, 1046, 1104, 1104, 1125, 1164, 1167, 1183, 1186, 1188, 1214, 1230, 1291, 1301, 1311, 1331, 1362, 1389, 1423, 1455, 1459, 1464, 1475, 1478, 1498, 1517, 1522, 1579, 1731, 2278, 3016, 3026, 3037, 3040, 3114, 3116, 3116, 3133, 3149, 3158, 3159, 3164, 3242, 3505, 3653
Zero-point energy: 154.9 kcal/mol
Entropy at 298.15 K (vibrations below 60 cm^-1 counted as 60): 631.3 J/(mol K)
Rotational constants (GHz): 0.519, 0.310, 0.280